## Calculated electron affinities of radicals (isolated molecules, 298.15 K, ±0.6 kcal/mol)

radical	anion	electron affinity (kcal/mol)
COC(=O)C1CCC[CH]C1=O	COC(=O)C1CCC[CH-]C1=O	42.3
COC(=O)[C]1CCCCC1=O	COC(=O)[C-]1CCCCC1=O	56.8
[CH2]C(=O)Oc1c(O)cccc1N(C)C	[CH2-]C(=O)Oc1c(O)cccc1N(C)C	59.6
CC(=O)Oc1c([O])cccc1N(C)C	CC(=O)Oc1c([O-])cccc1N(C)C	60.6